Bond lengths and angles, calculated (isolated molecules, atoms numbered as in the SMILES, hydrogens last):

**N#C[C@@H]1C[C@@H]([N+](=O)[O-])[C@@H](C(=O)O)[C@@H]1B(O)O**

bond: length (Å)
N1#C2: 1.157
C2-C3: 1.469
C3-C4: 1.540
C4-C5: 1.545
C5-N6: 1.501
N6=O7: 1.224
N6-O8: 1.216
C5-C9: 1.540
C9-C10: 1.505
C10=O11: 1.206
C10-O12: 1.339
C9-C13: 1.536
C13-B14: 1.592
B14-O15: 1.350
B14-O16: 1.361
C13-C3: 1.541
C3-H17: 1.087
C4-H18: 1.089
C4-H19: 1.086
C5-H20: 1.084
C9-H21: 1.096
O12-H22: 0.966
C13-H23: 1.096
O15-H24: 0.968
O16-H25: 0.960

angle: value (degrees)
N1-C2-C3: 175.6
C2-C3-C4: 109.5
C2-C3-C13: 110.6
C4-C3-C13: 103.8
C3-C4-C5: 105.1
C4-C5-N6: 107.5
C4-C5-C9: 105.6
N6-C5-C9: 112.1
C5-N6-O7: 117.4
C5-N6-O8: 117.0
O7-N6-O8: 125.5
C5-C9-C10: 114.8
C5-C9-C13: 105.5
C10-C9-C13: 116.9

**N#C[C@@H]1C[C@@H]([N+](=O)[O-])[C@H](C(=O)O)[C@@H]1B(O)O**

bond: length (Å)
N1#C2: 1.157
C2-C3: 1.460
C3-C4: 1.535
C4-C5: 1.540
C5-N6: 1.503
N6=O7: 1.225
N6-O8: 1.216
C5-C9: 1.533
C9-C10: 1.506
C10=O11: 1.200
C10-O12: 1.347
C9-C13: 1.541
C13-B14: 1.594
B14-O15: 1.360
B14-O16: 1.356
C13-C3: 1.547
C3-H17: 1.091
C4-H18: 1.087
C4-H19: 1.089
C5-H20: 1.083
C9-H21: 1.093
O12-H22: 0.966
C13-H23: 1.091
O15-H24: 0.961
O16-H25: 0.959

angle: value (degrees)
N1-C2-C3: 176.5
C2-C3-C4: 114.4
C2-C3-C13: 113.5
C4-C3-C13: 102.5
C3-C4-C5: 103.8
C4-C5-N6: 108.5
C4-C5-C9: 106.0
N6-C5-C9: 111.0
C5-N6-O7: 117.1
C5-N6-O8: 117.5
O7-N6-O8: 125.3
C5-C9-C10: 113.0
C5-C9-C13: 105.5
C10-C9-C13: 116.9

**N#C[C@@H]1C[C@H]([N+](=O)[O-])[C@@H](C(=O)O)[C@@H]1B(O)O**

bond: length (Å)
N1#C2: 1.157
C2-C3: 1.468
C3-C4: 1.535
C4-C5: 1.532
C5-N6: 1.513
N6=O7: 1.217
N6-O8: 1.221
C5-C9: 1.535
C9-C10: 1.504
C10=O11: 1.209
C10-O12: 1.337
C9-C13: 1.547
C13-B14: 1.595
B14-O15: 1.348
B14-O16: 1.361
C13-C3: 1.543
C3-H17: 1.087
C4-H18: 1.088
C4-H19: 1.086
C5-H20: 1.086
C9-H21: 1.092
O12-H22: 0.967
C13-H23: 1.097
O15-H24: 0.969
O16-H25: 0.960

angle: value (degrees)
N1-C2-C3: 176.2
C2-C3-C4: 110.1
C2-C3-C13: 110.0
C4-C3-C13: 103.3
C3-C4-C5: 104.7
C4-C5-N6: 113.3
C4-C5-C9: 107.1
N6-C5-C9: 110.6
C5-N6-O7: 117.9
C5-N6-O8: 116.5
O7-N6-O8: 125.5
C5-C9-C10: 116.3
C5-C9-C13: 104.9
C10-C9-C13: 113.0